Calculated positions (Å), a relaxed molecule. Atoms in the order of the SMILES, hydrogens last

O=[N+]([O-])c1ccc(/N=C\C=C/Br)cc1:

atom x y z
O1 2.881 -2.290 2.718
N2 1.672 -2.315 2.539
O3 0.928 -3.205 2.925
C4 1.071 -1.198 1.806
C5 -0.294 -1.213 1.562
C6 -0.857 -0.159 0.860
C7 -0.057 0.898 0.416
N8 -0.624 2.004 -0.237
C9 -1.097 1.885 -1.420
C10 -1.045 0.689 -2.255
C11 -1.610 0.576 -3.461
Br12 -2.625 1.916 -4.298
C13 1.310 0.904 0.700
C14 1.884 -0.155 1.385
H15 -0.890 -2.039 1.916
H16 -1.919 -0.140 0.660
H17 -1.558 2.768 -1.851
H18 -0.497 -0.168 -1.887
H19 -1.531 -0.318 -4.058
H20 1.912 1.739 0.376
H21 2.940 -0.181 1.604

Bonds of each atom but hydrogen, with their lengths:
O1: N2 1.222
N2: O1 1.222, O3 1.223, C4 1.465
O3: N2 1.223
C4: N2 1.465, C5 1.387, C14 1.388
C5: C4 1.387, C6 1.386, H15 1.078
C6: C5 1.386, C7 1.398, H16 1.081
C7: C6 1.398, N8 1.404, C13 1.396
N8: C7 1.404, C9 1.280
C9: N8 1.280, C10 1.460, H17 1.085
C10: C9 1.460, C11 1.337, H18 1.082
C11: C10 1.337, Br12 1.878, H19 1.078
Br12: C11 1.878
C13: C7 1.396, C14 1.386, H20 1.079
C14: C4 1.388, C13 1.386, H21 1.079

Double bonds: O1=N2, N8=C9, C10=C11
Aromatic bonds: C4:C5, C4:C14, C5:C6, C6:C7, C7:C13, C13:C14

Angles: O1–N2–O3 125°, O1–N2–C4 118°, O3–N2–C4 118°, N2–C4–C5 119°, N2–C4–C14 119°, C5–C4–C14 122°, C4–C5–C6 119°, C5–C6–C7 120°, C6–C7–N8 121°, C6–C7–C13 120°, N8–C7–C13 119°, C7–N8–C9 120°, N8–C9–C10 126°, C9–C10–C11 125°, C10–C11–Br12 125°, C7–C13–C14 120°, C4–C14–C13 119°